# Bond lengths and angles, computed (isolated molecules, atoms numbered as in the SMILES, hydrogens last)

## O/N=C\n1c(Cl)cnc1Oc1cn[nH]c1F

bond: length (Å)
- O1-N2: 1.383
- N2=C3: 1.274
- C3-N4: 1.406
- N4:C5: 1.394
- C5-Cl6: 1.700
- C5:C7: 1.355
- C7:N8: 1.388
- N8:C9: 1.296
- C9-O10: 1.340
- O10-C11: 1.371
- C11:C12: 1.410
- C12:N13: 1.327
- N13:N14: 1.351
- N14:C15: 1.343
- C15-F16: 1.319
- C9:N4: 1.368
- C15:C11: 1.368
- O1-H17: 0.960
- C3-H18: 1.079
- C7-H19: 1.074
- C12-H20: 1.074
- N14-H21: 1.002

angle: value (degrees)
- O1-N2-C3: 112.8
- N2-C3-N4: 125.7
- C3-N4-C5: 126.4
- C3-N4-C9: 129.0
- C5-N4-C9: 104.6
- N4-C5-Cl6: 121.0
- N4-C5-C7: 106.7
- Cl6-C5-C7: 132.2
- C5-C7-N8: 110.0
- C7-N8-C9: 104.9
- N8-C9-O10: 128.5
- N8-C9-N4: 113.7
- O10-C9-N4: 117.5
- C9-O10-C11: 117.0

## C[Si](C)(C)c1cc(F)ccc1CNc1[nH]c(O)nc1[N+](=O)[O-]

bond: length (Å)
- C1-Si2: 1.873
- Si2-C3: 1.866
- Si2-C4: 1.871
- Si2-C5: 1.903
- C5:C6: 1.400
- C6:C7: 1.385
- C7-F8: 1.342
- C7:C9: 1.379
- C9:C10: 1.392
- C10:C11: 1.394
- C11-C12: 1.512
- C12-N13: 1.452
- N13-C14: 1.357
- C14:N15: 1.374
- N15:C16: 1.371
- C16-O17: 1.336
- C16:N18: 1.289
- N18:C19: 1.385
- C19-N20: 1.404
- N20=O21: 1.219
- N20-O22: 1.249
- C11:C5: 1.411
- C19:C14: 1.381
- C1-H23: 1.091
- C1-H24: 1.092
- C1-H25: 1.091
- C3-H26: 1.092
- C3-H27: 1.088
- C3-H28: 1.092
- C4-H29: 1.092
- C4-H30: 1.088
- C4-H31: 1.091
- C6-H32: 1.081
- C9-H33: 1.080
- C10-H34: 1.083
- C12-H35: 1.089
- C12-H36: 1.095
- N13-H37: 1.011
- N15-H38: 1.007
- O17-H39: 0.963

angle: value (degrees)
- C1-Si2-C3: 107.5
- C1-Si2-C4: 106.7
- C1-Si2-C5: 106.2
- C3-Si2-C4: 112.1
- C3-Si2-C5: 111.8
- C4-Si2-C5: 112.2
- Si2-C5-C6: 116.1
- Si2-C5-C11: 126.7
- C6-C5-C11: 117.2
- C5-C6-C7: 121.0
- C6-C7-F8: 118.7
- C6-C7-C9: 122.2
- F8-C7-C9: 119.1
- C7-C9-C10: 117.4

## C[Si](C)(C)c1cnn(CCO)n1

bond: length (Å)
- C1-Si2: 1.863
- Si2-C3: 1.863
- Si2-C4: 1.866
- Si2-C5: 1.869
- C5:C6: 1.403
- C6:N7: 1.335
- N7:N8: 1.326
- N8-C9: 1.454
- C9-C10: 1.518
- C10-O11: 1.408
- N8:N12: 1.320
- N12:C5: 1.349
- C1-H13: 1.090
- C1-H14: 1.090
- C1-H15: 1.091
- C3-H16: 1.091
- C3-H17: 1.090
- C3-H18: 1.090
- C4-H19: 1.091
- C4-H20: 1.091
- C4-H21: 1.091
- C6-H22: 1.076
- C9-H23: 1.087
- C9-H24: 1.090
- C10-H25: 1.095
- C10-H26: 1.089
- O11-H27: 0.965

angle: value (degrees)
- C1-Si2-C3: 110.3
- C1-Si2-C4: 110.9
- C1-Si2-C5: 108.8
- C3-Si2-C4: 111.0
- C3-Si2-C5: 108.7
- C4-Si2-C5: 107.1
- Si2-C5-C6: 131.6
- Si2-C5-N12: 121.7
- C6-C5-N12: 106.7
- C5-C6-N7: 109.5
- C6-N7-N8: 103.5
- N7-N8-C9: 121.8
- N7-N8-N12: 115.5
- C9-N8-N12: 122.7

## N=C(CS)c1ccc(C(F)(F)F)cc1

bond: length (Å)
- N1=C2: 1.272
- C2-C3: 1.520
- C3-S4: 1.804
- C2-C5: 1.490
- C5:C6: 1.399
- C6:C7: 1.384
- C7:C8: 1.393
- C8-C9: 1.500
- C9-F10: 1.341
- C9-F11: 1.337
- C9-F12: 1.337
- C8:C13: 1.387
- C13:C14: 1.391
- C14:C5: 1.395
- N1-H15: 1.021
- C3-H16: 1.091
- C3-H17: 1.089
- S4-H18: 1.338
- C6-H19: 1.079
- C7-H20: 1.080
- C13-H21: 1.080
- C14-H22: 1.080

angle: value (degrees)
- N1-C2-C3: 125.0
- N1-C2-C5: 118.6
- C3-C2-C5: 116.4
- C2-C3-S4: 115.6
- C2-C5-C6: 119.0
- C2-C5-C14: 122.0
- C6-C5-C14: 119.0
- C5-C6-C7: 120.6
- C6-C7-C8: 119.8
- C7-C8-C9: 119.7
- C7-C8-C13: 120.3
- C9-C8-C13: 119.9
- C8-C9-F10: 111.5
- C8-C9-F11: 112.0

## CSC[C@@H](OC(C)=O)S(C)(=O)=O

bond: length (Å)
- C1-S2: 1.802
- S2-C3: 1.801
- C3-C4: 1.517
- C4-O5: 1.416
- O5-C6: 1.363
- C6-C7: 1.494
- C6=O8: 1.201
- C4-S9: 1.801
- S9-C10: 1.764
- S9=O11: 1.434
- S9=O12: 1.431
- C1-H13: 1.088
- C1-H14: 1.087
- C1-H15: 1.088
- C3-H16: 1.089
- C3-H17: 1.090
- C4-H18: 1.089
- C7-H19: 1.089
- C7-H20: 1.086
- C7-H21: 1.084
- C10-H22: 1.088
- C10-H23: 1.087
- C10-H24: 1.085

angle: value (degrees)
- C1-S2-C3: 99.9
- S2-C3-C4: 112.4
- C3-C4-O5: 110.3
- C3-C4-S9: 109.3
- O5-C4-S9: 108.0
- C4-O5-C6: 116.1
- O5-C6-C7: 110.3
- O5-C6-O8: 123.5
- C7-C6-O8: 126.2
- C4-S9-C10: 103.0
- C4-S9-O11: 105.8
- C4-S9-O12: 108.9
- C10-S9-O11: 108.8
- C10-S9-O12: 108.6

## CP(C)COC(=O)/C=C\CC(=O)O

bond: length (Å)
- C1-P2: 1.834
- P2-C3: 1.835
- P2-C4: 1.845
- C4-O5: 1.446
- O5-C6: 1.332
- C6=O7: 1.218
- C6-C8: 1.473
- C8=C9: 1.339
- C9-C10: 1.500
- C10-C11: 1.528
- C11=O12: 1.199
- C11-O13: 1.336
- C1-H14: 1.091
- C1-H15: 1.089
- C1-H16: 1.088
- C3-H17: 1.089
- C3-H18: 1.089
- C3-H19: 1.089
- C4-H20: 1.087
- C4-H21: 1.088
- C8-H22: 1.080
- C9-H23: 1.083
- C10-H24: 1.088
- C10-H25: 1.086
- O13-H26: 0.976

angle: value (degrees)
- C1-P2-C3: 99.7
- C1-P2-C4: 100.4
- C3-P2-C4: 99.2
- P2-C4-O5: 114.3
- C4-O5-C6: 117.0
- O5-C6-O7: 123.5
- O5-C6-C8: 110.9
- O7-C6-C8: 125.6
- C6-C8-C9: 123.9
- C8-C9-C10: 127.4
- C9-C10-C11: 110.6
- C10-C11-O12: 123.0
- C10-C11-O13: 115.0
- O12-C11-O13: 122.0